Isomers, calculated (isolated molecules, 298.15 K)

**C18H23N3O3 (±4 kJ/mol)**

isomer: relative enthalpy (kJ/mol)
N#C[C@]1(C#C[C@@H]2C[C@H](C(=O)O[C@H]3CCCNC3)N2)CC[C@@H](C=O)C1: 314
CC(=O)[C@H](OCN(C)[C@@H]1[C@H]2CCC[C@H]21)c1noc2cncc(C)c12: 303
CC[C@]1(Cc2cccc(COc3ccnnn3)c2)CCO[C@H]1CO: 271
COC(=O)/C(=N\c1ccc(C(N)=O)cc1)[C@]12CCC[C@H]1CCCN2: 0

**C3H2FNO (±1.2 kJ/mol)**

Fc1ccon1: 165
N#C[C@H]1O[C@@H]1F: 156
Fc1cnco1: 76
N#CCC(=O)F: 0

**C10H9N3O2S (±1.1 kJ/mol)**

O/N=C\c1ccccc1COc1ncsn1: 10
O/N=C/c1ccccc1COc1ncsn1: 0

**C17H18ClFN2OS (±1.4 kJ/mol)**

CCc1cc2cnccc2cc1C[C@]1(S[C@H]2N[C@H]2F)C[C@H](Cl)O1: 18
CCc1cc2cnccc2cc1C[C@]1(S[C@@H]2N[C@H]2F)C[C@H](Cl)O1: 4
CCc1cc2cnccc2cc1C[C@]1(S[C@H]2N[C@@H]2F)C[C@H](Cl)O1: 4
CCc1cc2cnccc2cc1C[C@]1(S[C@H]2N[C@@H]2F)C[C@@H](Cl)O1: 0

**C14H10N2O2 (±1.2 kJ/mol)**

N#Cc1ccc([C@H]2C(=O)N[C@@H]2c2ccco2)cc1: 1
N#Cc1ccc([C@H]2C(=O)N[C@H]2c2ccco2)cc1: 0

**C7H14BNO2 (±0.9 kJ/mol)**

CN(C)/C=C(/B(O)O)C1CC1: 6
CN(C)/C=C(\B(O)O)C1CC1: 0

**C7H3F4NO3 (±3 kJ/mol)**

O=[N+]([O-])c1cc(C(F)(F)F)cc(O)c1F: 336
O=C(O)Oc1cc(F)nc(C(F)(F)F)c1: 0

**C9H8F2N4O2 (±3 kJ/mol)**

C#C[C@H]1Cc2nnn(C(F)F)c2C[C@@H]1[N+](=O)[O-]: 166
N#Cn1nc(OCC(F)F)cc1C#C[C@H](N)O: 17
C#C[C@H]1CC[C@@H]1C(F)(F)OC(=O)c1nnn[nH]1: 0